**Torsional profiles of O/N=C/Cl, computed (isolated molecules, the rest relaxed at each angle, atoms numbered as in the SMILES, hydrogens last, ±0.4 kJ/mol)**

H5-O1-N2-C3 angle (degrees): torsional energy (kJ/mol)
-120: 17
-60: 33
0: 24
60: 33
120: 17
180: 0